# Bonds broken and formed (computed, isolated molecules, 298.15 K, bond dissociation enthalpies in kcal/mol, ±0.6 kcal/mol)

C=CC(OC)OCC=COc1ccccc1 + C -> COCC=COc1ccccc1 + C=CCOC: ΔH 14.7 kcal/mol
  broken: O-C in C=CC(OC)OCC=COc1ccccc1 74.4, C-H in C 104.7
  formed: O-C in COCC=COc1ccccc1 83.8, C-H in C=CCOC 80.6

C=CC(OC)OCC=Cc1ccc(F)cc1 + O -> Oc1ccc(F)cc1 + C=CCOC(C=C)OC: ΔH 13.9 kcal/mol
  broken: C-C in C=CC(OC)OCC=Cc1ccc(F)cc1 118.5, O-H in O 118.6
  formed: C-O in Oc1ccc(F)cc1 111.1, C-H in C=CCOC(C=C)OC 112.1

C=CC(OCC=CC#N)c1ccco1 + C -> C=CC(OC)c1ccco1 + CC=CC#N: ΔH 4.4 kcal/mol
  broken: O-C in C=CC(OCC=CC#N)c1ccco1 70.3, C-H in C 104.7
  formed: O-C in C=CC(OC)c1ccco1 84.9, C-H in CC=CC#N 85.7